A molecule relaxed and distorted: calculated positions (pm); atoms in the order of the SMILES, hydrogens last

# C#CC[C@H]1NC(=O)[C@@H]1CCO

539 zJ higher:
atom	x (pm)	y (pm)	z (pm)
C1	98.3	347.8	255.4
C2	71.3	279.5	130.6
C3	47.5	215.4	29.6
C4	40.7	66.3	58.4
N5	-71.4	26.6	143.7
C6	-128.0	-57.2	52.8
O7	-224.8	-129.5	56.8
C8	-20.6	-24.0	-52.1
C9	62.8	-139.2	-105.1
C10	-17.3	-235.1	-192.5
O11	-103.9	-318.6	-119.2
H12	118.5	399.4	345.9
H13	125.3	234.3	-44.6
H14	-47.7	248.2	-12.7
H15	136.6	30.0	95.5
H16	-94.4	47.6	239.4
H17	-62.8	34.3	-134.2
H18	106.2	-195.5	-22.3
H19	145.3	-98.2	-164.1
H20	-72.0	-178.2	-268.7
H21	51.4	-301.6	-244.8
H22	-165.8	-263.9	-69.0

Relaxed:
atom	x (pm)	y (pm)	z (pm)
C1	98.3	347.8	255.4
C2	75.8	291.0	151.4
C3	47.5	215.4	29.6
C4	40.7	66.3	58.4
N5	-71.4	26.6	143.7
C6	-128.0	-57.2	52.8
O7	-224.8	-129.5	56.8
C8	-20.6	-24.0	-52.1
C9	62.8	-139.2	-105.1
C10	-17.3	-235.1	-192.5
O11	-103.9	-318.6	-119.2
H12	118.5	399.4	345.9
H13	125.3	234.3	-44.6
H14	-47.7	248.2	-12.7
H15	136.6	30.0	95.5
H16	-94.4	47.6	239.4
H17	-62.8	34.3	-134.2
H18	106.2	-195.5	-22.3
H19	145.3	-98.2	-164.1
H20	-72.0	-178.2	-268.7
H21	51.4	-301.6	-244.8
H22	-165.8	-263.9	-69.0